Distorted molecules: calculated positions (Å), relaxed positions (Å), forces (eV/Å, ±0.009) and work on the way back, half of force times distance (eV); atoms in the order of the SMILES, hydrogens last

## N[C@H](CCCO)c1cccs1

| atom | x (Å) | y (Å) | z (Å) | x0 (Å) | y0 (Å) | z0 (Å) | Fx (eV/Å) | Fy (eV/Å) | Fz (eV/Å) | work (eV) |
| --- | --- | --- | --- | --- | --- | --- | --- | --- | --- | --- |
| N1 | 1.258 | -1.264 | 0.919 | 1.239 | -1.228 | 0.916 | -2.128 | 1.618 | -0.003 | 0.049 |
| C2 | 0.029 | -1.321 | 0.051 | 0.061 | -1.331 | 0.042 | 1.569 | -0.749 | -0.694 | 0.032 |
| C3 | 0.416 | -0.858 | -1.409 | 0.411 | -0.883 | -1.386 | -0.997 | -0.979 | 1.591 | 0.033 |
| C4 | 0.702 | 0.598 | -1.582 | 0.699 | 0.598 | -1.634 | 0.915 | -0.200 | -3.816 | 0.098 |
| C5 | 2.040 | 1.114 | -1.121 | 2.034 | 1.131 | -1.129 | -0.292 | 1.640 | -0.100 | 0.015 |
| O6 | 2.092 | 1.385 | 0.258 | 2.085 | 1.354 | 0.264 | -0.148 | -1.661 | 1.093 | 0.030 |
| C7 | -1.089 | -0.535 | 0.634 | -1.074 | -0.551 | 0.640 | 1.255 | 0.628 | 0.633 | 0.006 |
| C8 | -1.068 | 0.672 | 1.310 | -1.056 | 0.655 | 1.287 | -0.177 | -0.800 | -0.743 | 0.014 |
| C9 | -2.362 | 1.095 | 1.673 | -2.355 | 1.088 | 1.674 | -0.213 | -0.215 | 0.099 | 0.000 |
| C10 | -3.333 | 0.186 | 1.309 | -3.334 | 0.208 | 1.313 | 0.776 | 0.493 | 0.160 | 0.005 |
| S11 | -2.624 | -1.154 | 0.525 | -2.680 | -1.155 | 0.511 | -1.660 | -0.488 | -0.138 | 0.048 |
| H12 | 1.953 | -1.859 | 0.578 | 1.954 | -1.870 | 0.595 | 1.075 | -1.161 | -0.543 | 0.002 |
| H13 | 1.001 | -1.522 | 1.856 | 0.993 | -1.501 | 1.859 | 0.113 | -0.170 | 0.258 | -0.002 |
| H14 | -0.286 | -2.388 | -0.052 | -0.271 | -2.373 | -0.041 | 0.001 | 0.659 | 0.082 | 0.005 |
| H15 | -0.434 | -1.182 | -2.010 | -0.431 | -1.179 | -2.014 | -0.081 | 0.276 | -0.166 | 0.001 |
| H16 | 1.234 | -1.485 | -1.735 | 1.268 | -1.480 | -1.720 | 0.499 | -0.082 | -0.085 | 0.008 |
| H17 | 0.676 | 0.733 | -2.768 | 0.687 | 0.743 | -2.719 | 0.136 | 0.002 | 2.238 | 0.056 |
| H18 | -0.059 | 1.217 | -1.218 | -0.106 | 1.212 | -1.228 | -1.226 | 0.803 | 0.639 | 0.024 |
| H19 | 2.814 | 0.448 | -1.453 | 2.839 | 0.454 | -1.445 | 0.668 | -0.469 | -0.083 | 0.007 |
| H20 | 2.228 | 2.114 | -1.575 | 2.227 | 2.097 | -1.595 | -0.118 | -0.783 | 0.004 | 0.007 |
| H21 | 1.913 | 0.500 | 0.716 | 1.904 | 0.494 | 0.683 | 0.256 | 1.267 | -0.644 | 0.006 |
| H22 | -0.165 | 1.210 | 1.441 | -0.150 | 1.218 | 1.454 | 0.557 | 0.499 | 0.229 | 0.008 |
| H23 | -2.531 | 2.021 | 2.201 | -2.551 | 2.012 | 2.195 | -0.240 | -0.033 | -0.027 | 0.003 |
| H24 | -4.379 | 0.264 | 1.475 | -4.395 | 0.284 | 1.480 | -0.537 | -0.096 | 0.019 | 0.003 |

Sum of the work: 0.457 eV. Energy above the relaxed shape: 0.469 eV

## OB(O)c1cccc(/C=C/Cc2ccccc2)c1

| atom | x (Å) | y (Å) | z (Å) | x0 (Å) | y0 (Å) | z0 (Å) | Fx (eV/Å) | Fy (eV/Å) | Fz (eV/Å) | work (eV) |
| --- | --- | --- | --- | --- | --- | --- | --- | --- | --- | --- |
| O1 | -4.263 | 3.261 | 0.711 | -4.312 | 3.216 | 0.755 | -1.191 | 0.224 | -0.007 | 0.024 |
| B2 | -4.628 | 2.312 | -0.205 | -4.640 | 2.321 | -0.217 | -0.265 | 0.504 | -1.536 | 0.013 |
| O3 | -5.740 | 2.519 | -1.026 | -5.785 | 2.548 | -0.927 | 2.729 | 7.670 | 7.945 | 0.443 |
| C4 | -3.658 | 1.128 | -0.521 | -3.688 | 1.102 | -0.455 | -0.442 | -0.277 | 1.259 | 0.052 |
| C5 | -3.954 | 0.125 | -1.461 | -3.959 | 0.110 | -1.400 | 1.657 | 1.853 | 2.093 | 0.046 |
| C6 | -3.006 | -0.877 | -1.566 | -3.082 | -0.956 | -1.586 | -6.916 | -0.617 | -5.104 | 0.338 |
| C7 | -1.994 | -1.008 | -0.844 | -1.922 | -1.045 | -0.833 | 7.338 | -0.508 | 3.896 | 0.295 |
| C8 | -1.590 | -0.009 | 0.065 | -1.616 | -0.068 | 0.123 | -0.435 | -0.605 | 1.733 | 0.074 |
| C9 | -0.440 | -0.074 | 0.970 | -0.397 | -0.103 | 0.941 | 3.499 | -2.968 | -1.465 | 0.140 |
| C10 | 0.658 | -1.017 | 0.881 | 0.582 | -1.011 | 0.880 | -3.371 | 4.012 | 1.365 | 0.139 |
| C11 | 1.897 | -0.900 | 1.753 | 1.823 | -0.958 | 1.718 | -1.848 | -3.233 | -0.800 | 0.176 |
| C12 | 3.075 | -0.832 | 0.844 | 3.064 | -0.814 | 0.868 | -2.836 | 1.948 | 1.932 | 0.056 |
| C13 | 4.025 | -1.726 | 0.870 | 4.057 | -1.789 | 0.865 | 4.249 | -4.508 | -0.443 | 0.211 |
| C14 | 5.155 | -1.719 | 0.048 | 5.188 | -1.652 | 0.065 | 1.468 | 2.211 | -1.209 | 0.088 |
| C15 | 5.321 | -0.523 | -0.797 | 5.338 | -0.532 | -0.742 | -3.058 | -1.624 | 3.115 | 0.067 |
| C16 | 4.351 | 0.502 | -0.738 | 4.351 | 0.449 | -0.747 | -0.321 | -2.371 | 0.817 | 0.059 |
| C17 | 3.195 | 0.256 | 0.087 | 3.222 | 0.307 | 0.049 | 1.301 | 4.445 | -3.198 | 0.192 |
| C18 | -2.510 | 0.984 | 0.329 | -2.512 | 0.988 | 0.294 | -0.837 | -0.686 | -3.052 | 0.053 |
| H19 | -4.953 | 3.950 | 0.819 | -4.956 | 3.924 | 0.817 | 0.732 | -0.698 | -0.201 | 0.008 |
| H20 | -5.925 | 1.919 | -1.571 | -5.954 | 1.895 | -1.606 | -2.145 | -7.507 | -6.737 | 0.239 |
| H21 | -4.839 | 0.101 | -2.020 | -4.857 | 0.149 | -2.005 | -0.977 | 0.100 | -0.817 | 0.005 |
| H22 | -3.278 | -1.619 | -2.291 | -3.305 | -1.718 | -2.320 | 0.238 | -0.596 | -0.253 | 0.030 |
| H23 | -1.335 | -1.846 | -0.991 | -1.252 | -1.879 | -0.990 | 0.136 | -0.224 | 0.018 | 0.009 |
| H24 | -0.336 | 0.779 | 1.611 | -0.301 | 0.709 | 1.656 | 0.116 | 0.170 | 0.494 | 0.007 |
| H25 | 0.581 | -1.800 | 0.177 | 0.528 | -1.828 | 0.169 | 0.112 | -0.807 | -0.639 | 0.011 |
| H26 | 1.904 | -1.894 | 2.299 | 1.909 | -1.870 | 2.314 | 0.361 | 1.151 | -0.172 | 0.013 |
| H27 | 1.726 | -0.119 | 2.447 | 1.751 | -0.122 | 2.416 | 0.376 | 0.912 | 0.621 | -0.006 |
| H28 | 3.966 | -2.604 | 1.479 | 3.944 | -2.663 | 1.494 | -0.368 | -0.243 | 0.616 | 0.016 |
| H29 | 6.031 | -2.466 | 0.124 | 5.949 | -2.420 | 0.075 | -1.893 | 1.132 | -0.179 | 0.108 |
| H30 | 6.110 | -0.460 | -1.427 | 6.216 | -0.424 | -1.364 | 2.420 | 0.286 | -1.749 | 0.078 |
| H31 | 4.489 | 1.359 | -1.372 | 4.461 | 1.323 | -1.374 | -0.308 | 0.301 | 0.095 | -0.001 |
| H32 | 2.443 | 1.072 | 0.074 | 2.450 | 1.065 | 0.033 | 0.321 | -0.830 | 0.229 | -0.001 |
| H33 | -2.278 | 1.707 | 1.030 | -2.291 | 1.750 | 1.032 | 0.158 | 1.388 | 1.335 | 0.030 |

Sum of the work: 3.013 eV. Energy above the relaxed shape: 2.879 eV

## Cc1ccc([C@H]2C[C@H]2Cl)cc1

| atom | x (Å) | y (Å) | z (Å) | x0 (Å) | y0 (Å) | z0 (Å) | Fx (eV/Å) | Fy (eV/Å) | Fz (eV/Å) | work (eV) |
| --- | --- | --- | --- | --- | --- | --- | --- | --- | --- | --- |
| C1 | 0.245 | 0.191 | 3.648 | 0.234 | 0.235 | 3.634 | 0.293 | 2.478 | 0.654 | 0.048 |
| C2 | 0.002 | 0.118 | 2.146 | 0.022 | 0.161 | 2.148 | 2.572 | 5.545 | 1.656 | 0.147 |
| C3 | 0.372 | 1.218 | 1.271 | 0.371 | 1.223 | 1.318 | 0.769 | 0.303 | 2.420 | 0.057 |
| C4 | 0.216 | 1.159 | -0.081 | 0.165 | 1.157 | -0.056 | -0.312 | 0.567 | 0.919 | 0.019 |
| C5 | -0.414 | 0.048 | -0.587 | -0.395 | 0.024 | -0.636 | -0.314 | -2.103 | -2.312 | 0.079 |
| C6 | -0.587 | -0.138 | -2.065 | -0.630 | -0.074 | -2.103 | -2.313 | 2.261 | -1.069 | 0.142 |
| C7 | 0.291 | 0.557 | -3.121 | 0.332 | 0.539 | -3.088 | 3.698 | -0.381 | 2.544 | 0.121 |
| C8 | 0.289 | -0.966 | -2.921 | 0.234 | -0.947 | -2.972 | -2.558 | 0.049 | -3.147 | 0.151 |
| Cl9 | 1.575 | -1.829 | -2.271 | 1.567 | -1.831 | -2.258 | 1.372 | -0.626 | 0.672 | 0.000 |
| C10 | -0.808 | -1.043 | 0.171 | -0.751 | -1.042 | 0.193 | 2.076 | 2.964 | 2.788 | 0.091 |
| C11 | -0.502 | -0.916 | 1.588 | -0.544 | -0.973 | 1.563 | -3.969 | -7.061 | -2.884 | 0.321 |
| H12 | -0.660 | 0.584 | 4.232 | -0.681 | 0.536 | 4.145 | 1.053 | -0.649 | -0.974 | 0.047 |
| H13 | 0.495 | -0.792 | 4.038 | 0.532 | -0.732 | 4.036 | 0.180 | 0.122 | 0.100 | 0.007 |
| H14 | 1.085 | 0.993 | 3.887 | 1.007 | 0.961 | 3.883 | -1.486 | -1.895 | -0.462 | 0.089 |
| H15 | 0.866 | 2.089 | 1.758 | 0.815 | 2.111 | 1.751 | -0.479 | -0.642 | -0.532 | 0.007 |
| H16 | 0.482 | 1.992 | -0.705 | 0.445 | 1.994 | -0.681 | 0.161 | 0.013 | -0.195 | -0.005 |
| H17 | -1.685 | 0.003 | -2.359 | -1.673 | -0.072 | -2.396 | 1.527 | -0.937 | 0.315 | 0.038 |
| H18 | 1.300 | 1.003 | -2.706 | 1.225 | 0.986 | -2.676 | -2.145 | -0.794 | -0.702 | 0.077 |
| H19 | 0.038 | 1.022 | -4.045 | -0.053 | 1.005 | -3.981 | -0.803 | -0.070 | -0.324 | 0.027 |
| H20 | -0.212 | -1.539 | -3.788 | -0.232 | -1.509 | -3.764 | 0.779 | 0.876 | 1.659 | 0.025 |
| H21 | -1.146 | -1.930 | -0.251 | -1.174 | -1.936 | -0.246 | -0.713 | -1.280 | -0.602 | 0.012 |
| H22 | -0.825 | -1.825 | 2.192 | -0.813 | -1.815 | 2.188 | 0.609 | 1.259 | -0.525 | 0.011 |

Sum of the work: 1.511 eV. Energy above the relaxed shape: 1.515 eV